## Reaction thermochemistry, computed (isolated molecules, 298.15 K, machine-learned potential, ±3 kJ/mol)

reaction: type | ΔH (kJ/mol) | Gibbs energy of reaction (kJ/mol)
NC(=O)CCCCCBr + chlorine (ClCl) -> NC(=O)C(Cl)CCCCBr + hydrogen chloride (Cl): chlorination of a saturated carbon | -123.6 | -118.3
NC(=O)CCCCCBr + hydrogen chloride (Cl) -> NC(=O)CCCCCCl + hydrogen bromide (Br): exchange of bromine for chlorine | 9.0 | 8.3
NC(=O)CCCCCBr -> C=CCCCC(N)=O + hydrogen bromide (Br): loss of hydrogen bromide | 70.4 | 26.8
NC(=O)CCCCCBr + methane (C) -> CCC(N)=O + CCCCBr: exchange of groups with methane | 14.1 | 1.5
Nc1ccc(CC(=O)Cc2ccc(F)cc2)cc1 + methylamine (CN) -> CN=C(Cc1ccc(N)cc1)Cc1ccc(F)cc1 + water (O): imine formation with methylamine | 1.1 | 4.6
Nc1ccc(CC(=O)Cc2ccc(F)cc2)cc1 + methane (C) -> CC(=O)Cc1ccc(N)cc1 + Cc1ccc(F)cc1: exchange of groups with methane | 15.8 | -3.1
Nc1ccc(CC(=O)Cc2ccc(F)cc2)cc1 + methane (C) -> CCc1ccc(F)cc1 + Nc1ccc(CC=O)cc1: exchange of groups with methane | 46.7 | 29.8
Nc1ccc(CC(=O)Cc2ccc(F)cc2)cc1 + nitric acid (O[N+](=O)[O-]) -> Nc1ccc(CC(=O)Cc2ccc(F)cc2[N+](=O)[O-])cc1 + water (O): nitration of the aromatic ring with nitric acid | -113.0 | -106.2
CCCC(=O)N=CCC#N + methane (C) -> CC(=O)N=CCC#N + propane (CCC): exchange of groups with methane | 12.5 | 3.2
CCCC(=O)N=CCC#N + hydrogen ([H][H]) -> CCCC(=O)NCCC#N: hydrogenation of the C=N bond | -154.9 | -116.8
CCCC(=O)N=CCC#N + chlorine (ClCl) -> CCCC(=O)N=CC(Cl)C#N + hydrogen chloride (Cl): chlorination of a saturated carbon | -89.2 | -88.4
CCCC(=O)N=CCC#N + chlorine (ClCl) -> CCC(Cl)C(=O)N=CCC#N + hydrogen chloride (Cl): chlorination of a saturated carbon | -114.6 | -112.2
COC(=O)C#CCC(F)F + water (O) -> methanol (CO) + O=C(O)C#CCC(F)F: hydrolysis of the C(=O)-O bond | 22.7 | 17.2
COC(=O)C#CCC(F)F + hydrogen ([H][H]) -> COC(=O)C=CCC(F)F: hydrogenation of the C#C bond to C=C | -195.7 | -156.7
COC(=O)C#CCC(F)F + chlorine (ClCl) -> COC(=O)C#CCC(F)(F)Cl + hydrogen chloride (Cl): chlorination of a saturated carbon | -120.8 | -115.9
COC(=O)C#CCC(F)F + methane (C) -> methoxycarbonylacetylene (C#CC(=O)OC) + CCC(F)F: exchange of groups with methane | 21.8 | 15.3
O=C(O)CC=NCC(=O)O + methylamine (CN) -> CNC(=O)CC=NCC(=O)O + water (O): condensation of the acid with methylamine | -31.0 | -28.1
O=C(O)CC=NCC(=O)O -> CC=NCC(=O)O + carbon dioxide (O=C=O): loss of carbon dioxide | -38.8 | -83.6
O=C(O)CC=NCC(=O)O + chlorine (ClCl) -> O=C(O)CC=NC(Cl)C(=O)O + hydrogen chloride (Cl): chlorination of a saturated carbon | -106.0 | -103.7
O=C(O)CC=NCC(=O)O + methane (C) -> CCN=CCC(=O)O + formic acid (O=CO): exchange of groups with methane | 22.8 | 15.5
CCCCc1cccc(CO)c1 + methane (C) -> ethane (CC) + CCCc1cccc(CO)c1: exchange of groups with methane | 11.5 | 7.9
CCCCc1cccc(CO)c1 + nitric acid (O[N+](=O)[O-]) -> CCCCc1cccc(CO)c1[N+](=O)[O-] + water (O): nitration of the aromatic ring with nitric acid | -119.7 | -108.9
CCCCc1cccc(CO)c1 + chlorine (ClCl) -> CCCCc1cc(CO)ccc1Cl + hydrogen chloride (Cl): chlorination of the aromatic ring | -125.8 | -123.3
CCCCc1cccc(CO)c1 + chlorine (ClCl) -> CCCCc1cccc(CO)c1Cl + hydrogen chloride (Cl): chlorination of the aromatic ring | -127.5 | -122.6